# Electron affinities of radicals, calculated (gas phase, 298.15 K, machine-learned potential, ±0.6 kcal/mol)

radical,anion,electron affinity (kcal/mol)
C[Si](C)(C)C1[CH]C(=O)N1,C[Si](C)(C)C1[CH-]C(=O)N1,40.9
Cc1ccc(C2NC(=O)[C]2C2CCC2)cc1,Cc1ccc(C2NC(=O)[C-]2C2CCC2)cc1,41.8
C[Si](C)(C)C1NC(=O)[C]1Cc1ccccc1,C[Si](C)(C)C1NC(=O)[C-]1Cc1ccccc1,41.8
Cc1ccc(C2[CH]C(=O)N2)cc1,Cc1ccc(C2[CH-]C(=O)N2)cc1,44.2
Cc1ccc(C2NC(=O)[C]2OC(F)(F)F)cc1,Cc1ccc(C2NC(=O)[C-]2OC(F)(F)F)cc1,52.7
C[Si](C)(C)C1CC(=O)[N]1,C[Si](C)(C)C1CC(=O)[N-]1,60.2
CSC1NC(=O)[C]1c1ccncc1,CSC1NC(=O)[C-]1c1ccncc1,60.5
C[Si](C)(C)C1[N]C(=O)C1Cc1ccccc1,C[Si](C)(C)C1[N-]C(=O)C1Cc1ccccc1,63.1
Cc1ccc(C2CC(=O)[N]2)cc1,Cc1ccc(C2CC(=O)[N-]2)cc1,68.6
Cc1ccc(C2[N]C(=O)C2C2CCC2)cc1,Cc1ccc(C2[N-]C(=O)C2C2CCC2)cc1,69.9
CSC1[N]C(=O)C1c1ccncc1,CSC1[N-]C(=O)C1c1ccncc1,80.4
Cc1ccc(C2[N]C(=O)C2OC(F)(F)F)cc1,Cc1ccc(C2[N-]C(=O)C2OC(F)(F)F)cc1,81.2